Geometry of CC(=O)O[C@@H](CN)C(=O)NCN(C)C, C8H17N3O3, computed (gas phase, Å, at the energy minimum):

Rotational constants (GHz): 1.009, 0.427, 0.333

31
CC(=O)O[C@@H](CN)C(=O)NCN(C)C
H 3.3637 -0.3734 0.0971
H 2.6769 1.2044 -1.6053
H -2.3912 -2.5787 -3.1920
H -2.4698 -3.4063 -1.6211
N -2.0573 -1.3162 -1.5583
H -0.3632 -1.7629 -2.6499
C -2.4974 -1.1442 -0.1796
C 1.2910 1.3718 0.0066
N 3.6885 0.5860 0.1057
H -0.2278 -2.2184 -0.9355
O 0.9649 -0.9137 0.6531
H 3.7579 0.8403 1.0824
H 1.1243 2.7026 3.6893
O 1.3694 1.7078 1.3887
C 0.1842 1.7380 2.0308
H 0.7152 1.0078 3.9339
C -0.6172 -1.4666 -1.6321
C -2.7035 -2.4724 -2.1541
H -3.5739 -0.9843 -0.1689
H 3.0547 2.4782 -0.4561
H -3.7821 -2.3309 -2.1320
C 2.7173 1.4454 -0.5422
H -2.0167 -0.2770 0.2665
N 0.0457 -0.2245 -1.3140
H 0.6500 2.0932 -0.5044
H -0.5781 2.2231 3.9491
H -2.2657 -2.0263 0.4345
O -0.8697 1.5969 1.4647
H -0.2842 0.5910 -1.8023
C 0.3687 1.9450 3.5006
C 0.7255 -0.0354 -0.1551